**Geometry and vibrations of O=C(O)COC(=O)Cc1cccs1, C8H8O4S, computed (isolated molecules, Å, at the energy minimum)**

21
O=C(O)COC(=O)Cc1cccs1 C8H8O4S
O 0.415 1.816 3.277
C -0.705 1.913 2.866
O -1.604 2.804 3.318
C -1.330 1.046 1.796
O -0.374 0.170 1.236
C 0.496 0.765 0.391
O 0.444 1.930 0.101
C 1.489 -0.234 -0.148
C 0.867 -1.112 -1.193
C 0.887 -0.926 -2.548
C 0.173 -1.931 -3.255
C -0.377 -2.861 -2.421
S -0.033 -2.518 -0.780
H -1.162 3.319 4.005
H -1.779 1.685 1.038
H -2.096 0.422 2.248
H 2.307 0.328 -0.590
H 1.871 -0.827 0.682
H 1.400 -0.099 -3.015
H 0.076 -1.964 -4.329
H -0.963 -3.726 -2.681

Frequencies (harmonic, cm-1): 13, 19, 43, 52, 88, 106, 229, 246, 296, 320, 386, 474, 499, 506, 544, 580, 624, 645, 660, 709, 714, 760, 810, 847, 866, 873, 887, 916, 954, 1053, 1062, 1096, 1106, 1142, 1173, 1211, 1269, 1294, 1308, 1329, 1349, 1398, 1441, 1468, 1476, 1479, 1578, 1809, 1846, 3078, 3092, 3144, 3152, 3211, 3227, 3255, 3776
Zero-point energy: 96.5 kcal/mol
Entropy at 298.15 K (vibrations below 60 cm^-1 counted as 60): 471.1 J/(mol K)
Rotational constants (GHz): 1.962, 0.325, 0.308